## Bonds broken and formed (computed, gas phase, 298.15 K, bond dissociation enthalpies in kJ/mol, from a machine-learned potential, ±1.9 kJ/mol)

NC1CNC(=O)C1 + C → CC1CNC(=O)C1 + N: ΔH -24.5 kJ/mol
  broken: C-N in NC1CNC(=O)C1 354.5, C-H in C 438.0
  formed: C-C in CC1CNC(=O)C1 368.4, N-H in N 448.6